Calculated positions (Å) and forces (eV/Å, ±0.009), a distorted molecule. Atoms in the order of the SMILES, hydrogens last

O=C(O)[C@@H](NCO)C1CC1

Energy above the relaxed shape: 8.961 eV

Positions:
O1 -1.286 -2.291 -0.196
C2 -1.617 -1.015 0.163
O3 -2.792 -0.606 0.033
C4 -0.662 0.049 0.410
N5 0.816 -0.527 0.326
C6 0.961 -1.292 1.641
O7 1.719 -0.157 2.689
C8 -0.650 1.030 -0.863
C9 0.275 0.712 -2.196
C10 0.617 1.727 -1.199
H11 -3.366 -1.307 0.266
H12 -0.842 0.548 1.110
H13 0.990 -1.372 -0.234
H14 0.363 -1.635 2.185
H15 2.039 -1.965 1.654
H16 2.166 0.525 2.220
H17 -1.502 1.320 -1.001
H18 -0.342 0.883 -2.932
H19 0.787 -0.288 -2.115
H20 0.362 3.121 -1.522
H21 1.585 1.662 -0.597

Forces:
O1 -1.588 6.268 2.545
C2 4.722 -7.876 -3.126
O3 -3.270 2.346 0.564
C4 6.739 -7.446 -14.072
N5 -1.946 -1.880 4.818
C6 16.910 7.874 -7.189
O7 -2.593 -2.710 0.196
C8 9.887 -5.181 2.196
C9 1.446 -2.751 5.649
C10 0.163 5.645 -0.034
H11 -1.314 -1.308 -0.321
H12 -1.973 7.189 11.041
H13 -1.343 0.812 -0.927
H14 -9.865 -4.803 7.586
H15 -3.597 1.317 -0.680
H16 0.262 0.390 -1.355
H17 -8.829 4.032 -2.076
H18 -2.413 1.053 -4.299
H19 -0.532 1.413 -0.424
H20 0.996 -4.285 0.757
H21 -1.861 -0.102 -0.851

Bond to hydrogen, length, relaxed length, force on H away from its neighbour:
O3–H11 0.936 0.966 1.706
C4–H12 0.878 1.091 13.288
N5–H13 1.029 1.014 -0.390
C6–H14 0.878 1.093 13.293
C6–H15 1.271 1.092 -3.755
O7–H16 0.941 0.961 1.083
C8–H17 0.911 1.081 9.860
C9–H18 0.976 1.079 4.954
C9–H19 1.126 1.079 -1.527
C10–H20 1.453 1.079 -4.453
C10–H21 1.142 1.079 -2.021